## Calculated conformers (gas phase, atoms numbered as in the SMILES, hydrogens last, ±0.4 kJ/mol)

### CO[C@@H]1CCCC[C@H]1[C@@H](NC(=O)c1ccccc1)S(C)(=O)=O

| conformer | shape | ΔE (kJ/mol) |
| --- | --- | --- |
| 1 | C1-O2-C3-C4 55°; C7-C8-C9-N10 127°; C8-C9-N10-C11 -138°; C9-N10-C11-O12 -7°; N10-C11-C13-C14 165°; O2 on C3 equatorial; C9 on C8 equatorial; hydrogen bond N10-H···O2 1.91 Å | 0.00 |
| 2 | C1-O2-C3-C4 -84°; C7-C8-C9-N10 -66°; C8-C9-N10-C11 -133°; C9-N10-C11-O12 6°; N10-C11-C13-C14 -154°; O2 on C3 equatorial; C9 on C8 equatorial | 4.88 |
| 3 | C1-O2-C3-C4 -162°; C7-C8-C9-N10 -179°; C8-C9-N10-C11 -133°; C9-N10-C11-O12 1°; N10-C11-C13-C14 -158°; O2 on C3 axial; C9 on C8 axial | 14.81 |
| 4 | C1-O2-C3-C4 -89°; C7-C8-C9-N10 72°; C8-C9-N10-C11 -109°; C9-N10-C11-O12 11°; N10-C11-C13-C14 -19°; O2 on C3 equatorial; C9 on C8 equatorial; hydrogen bond N10-H···O21 2.22 Å | 19.83 |
| 5 | C1-O2-C3-C4 -85°; C7-C8-C9-N10 113°; C8-C9-N10-C11 -77°; C9-N10-C11-O12 11°; N10-C11-C13-C14 162°; O2 on C3 equatorial; C9 on C8 equatorial; hydrogen bond N10-H···O22 2.26 Å | 20.97 |

### CO[C@@H]1CCCC[C@H]1[C@H](NC(=O)c1ccccc1)S(C)(=O)=O

| conformer | shape | ΔE (kJ/mol) |
| --- | --- | --- |
| 1 | C1-O2-C3-C4 -83°; C7-C8-C9-N10 -161°; C8-C9-N10-C11 133°; C9-N10-C11-O12 2°; N10-C11-C13-C14 163°; O2 on C3 equatorial; C9 on C8 equatorial; hydrogen bond N10-H···O2 2.00 Å | 0.00 |
| 2 | C1-O2-C3-C4 -88°; C7-C8-C9-N10 54°; C8-C9-N10-C11 126°; C9-N10-C11-O12 -4°; N10-C11-C13-C14 21°; O2 on C3 equatorial; C9 on C8 equatorial | 7.58 |
| 3 | C1-O2-C3-C4 49°; C7-C8-C9-N10 -179°; C8-C9-N10-C11 133°; C9-N10-C11-O12 2°; N10-C11-C13-C14 -19°; O2 on C3 equatorial; C9 on C8 equatorial; hydrogen bond N10-H···O2 1.89 Å | 19.38 |
| 4 | C1-O2-C3-C4 -64°; C7-C8-C9-N10 -159°; C8-C9-N10-C11 116°; C9-N10-C11-O12 6°; N10-C11-C13-C14 -14°; O2 on C3 equatorial; C9 on C8 equatorial; hydrogen bond N10-H···O2 2.07 Å | 24.89 |
| 5 | C1-O2-C3-C4 -84°; C7-C8-C9-N10 -162°; C8-C9-N10-C11 136°; C9-N10-C11-O12 3°; N10-C11-C13-C14 -15°; hydrogen bond N10-H···O2 1.99 Å | 25.23 |

### CO[C@@H]1CCCC[C@@H]1C[C@@H](Cc1ccnnc1)NC(C)=O

| conformer | shape | ΔE (kJ/mol) |
| --- | --- | --- |
| 1 | C1-O2-C3-C4 -60°; C7-C8-C9-C10 -175°; C8-C9-C10-C11 -49°; C9-C10-C11-C12 176°; C10-C11-C12-C13 82°; O2 on C3 axial; C9 on C8 equatorial; hydrogen bond N18-H···O2 2.02 Å | 0.00 |
| 2 | C1-O2-C3-C4 -66°; C7-C8-C9-C10 -176°; C8-C9-C10-C11 177°; C9-C10-C11-C12 63°; C10-C11-C12-C13 81°; O2 on C3 axial; C9 on C8 equatorial | 6.92 |
| 3 | C1-O2-C3-C4 -71°; C7-C8-C9-C10 58°; C8-C9-C10-C11 57°; C9-C10-C11-C12 177°; C10-C11-C12-C13 -96°; O2 on C3 axial; C9 on C8 equatorial | 6.95 |
| 4 | C1-O2-C3-C4 -85°; C7-C8-C9-C10 -81°; C8-C9-C10-C11 67°; C9-C10-C11-C12 174°; C10-C11-C12-C13 49°; O2 on C3 axial; C9 on C8 equatorial | 7.54 |
| 5 | C1-O2-C3-C4 -72°; C7-C8-C9-C10 52°; C8-C9-C10-C11 -85°; C9-C10-C11-C12 -69°; C10-C11-C12-C13 -77°; O2 on C3 axial; C9 on C8 equatorial | 9.42 |

### CO[C@@H]1CCCC[C@@H]1C[C@H](Cc1ccnnc1)NC(C)=O

| conformer | shape | ΔE (kJ/mol) |
| --- | --- | --- |
| 1 | C1-O2-C3-C4 -84°; C7-C8-C9-C10 -176°; C8-C9-C10-C11 -63°; C9-C10-C11-C12 -175°; C10-C11-C12-C13 -48°; O2 on C3 axial; C9 on C8 equatorial | 0.00 |
| 2 | C1-O2-C3-C4 -60°; C7-C8-C9-C10 179°; C8-C9-C10-C11 -158°; C9-C10-C11-C12 -177°; C10-C11-C12-C13 94°; O2 on C3 axial; C9 on C8 equatorial | 0.51 |
| 3 | C1-O2-C3-C4 -73°; C7-C8-C9-C10 60°; C8-C9-C10-C11 175°; C9-C10-C11-C12 -179°; C10-C11-C12-C13 -83°; O2 on C3 axial; C9 on C8 equatorial | 0.54 |
| 4 | C1-O2-C3-C4 -66°; C7-C8-C9-C10 -175°; C8-C9-C10-C11 -58°; C9-C10-C11-C12 -177°; C10-C11-C12-C13 -80°; O2 on C3 axial; C9 on C8 equatorial | 2.73 |
| 5 | C1-O2-C3-C4 -83°; C7-C8-C9-C10 -175°; C8-C9-C10-C11 -64°; C9-C10-C11-C12 -175°; C10-C11-C12-C13 129°; O2 on C3 axial; C9 on C8 equatorial | 5.31 |